**Conformers, calculated (gas phase, atoms numbered as in the SMILES, hydrogens last, machine-learned potential, ±0.1 kcal/mol)**

c1cc(OCc2ccnc3c2CCO3)c2occc2c1:

conformer  shape                                                 ΔE (kcal/mol)
1          C2-C3-O4-C5 5°; C3-O4-C5-C6 173°; O4-C5-C6-C7 137°    0.00
2          C2-C3-O4-C5 147°; C3-O4-C5-C6 -56°; O4-C5-C6-C7 132°  0.02
3          C2-C3-O4-C5 -112°; C3-O4-C5-C6 71°; O4-C5-C6-C7 84°   0.11
4          C2-C3-O4-C5 137°; C3-O4-C5-C6 -57°; O4-C5-C6-C7 -46°  0.57

CO[C@@](O)(Br)CS(C)(=O)=O:

conformer  shape                                                                                                      ΔE (kcal/mol)
1          C1-O2-C3-O4 -45°; O2-C3-O4-H14 -166°; O2-C3-C6-S7 174°; C3-C6-S7-C8 91°; hydrogen bond O4-H···O9 1.81 Å    0.00
2          C1-O2-C3-O4 -48°; O2-C3-O4-H14 -78°; O2-C3-C6-S7 66°; C3-C6-S7-C8 -79°; hydrogen bond O4-H···O9 1.86 Å     0.58
3          C1-O2-C3-O4 -49°; O2-C3-O4-H14 -171°; O2-C3-C6-S7 180°; C3-C6-S7-C8 -146°; hydrogen bond O4-H···O9 1.86 Å  3.22
4          C1-O2-C3-O4 -47°; O2-C3-O4-H14 -73°; O2-C3-C6-S7 63°; C3-C6-S7-C8 154°; hydrogen bond O4-H···O10 1.86 Å    3.53
5          C1-O2-C3-O4 180°; O2-C3-O4-H14 47°; O2-C3-C6-S7 51°; C3-C6-S7-C8 50°                                       3.85

COC(=O)[C@@]1(S)CC[C@@H]1/C=N/[C@]1([Si](C)(C)C)Cc2[nH]cnc2S1:

conformer  shape                                                                                              ΔE (kcal/mol)
1          C1-O2-C3-O4 1°; O2-C3-C5-S6 69°; C3-C5-S6-H27 -64°; C8-C9-C10-N11 138°; C10-N11-C12-Si13 -109°     0.00
2          C1-O2-C3-O4 1°; O2-C3-C5-S6 52°; C3-C5-S6-H27 173°; C8-C9-C10-N11 -1°; C10-N11-C12-Si13 -112°      0.88
3          C1-O2-C3-O4 3°; O2-C3-C5-S6 85°; C3-C5-S6-H27 68°; C8-C9-C10-N11 132°; C10-N11-C12-Si13 -102°      1.16
4          C1-O2-C3-O4 -2°; O2-C3-C5-S6 -70°; C3-C5-S6-H27 57°; C8-C9-C10-N11 131°; C10-N11-C12-Si13 -119°    2.48
5          C1-O2-C3-O4 1°; O2-C3-C5-S6 -164°; C3-C5-S6-H27 -58°; C8-C9-C10-N11 -136°; C10-N11-C12-Si13 -101°  3.61

COC(=O)[C@@]1(S)CC[C@@H]1/C=N\[C@@]1([Si](C)(C)C)Cc2[nH]cnc2S1:

conformer  shape                                                                                            ΔE (kcal/mol)
1          C1-O2-C3-O4 1°; O2-C3-C5-S6 68°; C3-C5-S6-H27 -54°; C8-C9-C10-N11 105°; C10-N11-C12-Si13 90°     0.00
2          C1-O2-C3-O4 5°; O2-C3-C5-S6 -174°; C3-C5-S6-H27 -34°; C8-C9-C10-N11 157°; C10-N11-C12-Si13 141°  0.28
3          C1-O2-C3-O4 -3°; O2-C3-C5-S6 -91°; C3-C5-S6-H27 -54°; C8-C9-C10-N11 104°; C10-N11-C12-Si13 89°   0.45
4          C1-O2-C3-O4 2°; O2-C3-C5-S6 -176°; C3-C5-S6-H27 -40°; C8-C9-C10-N11 146°; C10-N11-C12-Si13 167°  0.67
5          C1-O2-C3-O4 1°; O2-C3-C5-S6 -148°; C3-C5-S6-H27 -32°; C8-C9-C10-N11 110°; C10-N11-C12-Si13 86°   0.81

COC(=O)[C@@]1(S)CC[C@H]1/C=N/[C@]1([Si](C)(C)C)Cc2[nH]cnc2S1:

conformer  shape                                                                                              ΔE (kcal/mol)
1          C1-O2-C3-O4 1°; O2-C3-C5-S6 -153°; C3-C5-S6-H27 -34°; C8-C9-C10-N11 -147°; C10-N11-C12-Si13 -126°  0.00
2          C1-O2-C3-O4 3°; O2-C3-C5-S6 -161°; C3-C5-S6-H27 -40°; C8-C9-C10-N11 166°; C10-N11-C12-Si13 -108°   0.80
3          C1-O2-C3-O4 -5°; O2-C3-C5-S6 12°; C3-C5-S6-H27 174°; C8-C9-C10-N11 110°; C10-N11-C12-Si13 -108°    2.46
4          C1-O2-C3-O4 6°; O2-C3-C5-S6 -165°; C3-C5-S6-H27 -21°; C8-C9-C10-N11 103°; C10-N11-C12-Si13 -107°   2.60
5          C1-O2-C3-O4 -2°; O2-C3-C5-S6 58°; C3-C5-S6-H27 157°; C8-C9-C10-N11 -4°; C10-N11-C12-Si13 -123°     3.01

O=[N+]([O-])c1cnc(Cc2ccccc2)cn1:

conformer  shape                                                     ΔE (kcal/mol)
1          O1-N2-C4-C5 179°; N6-C7-C8-C9 -80°; C7-C8-C9-C10 79°      0.00
2          O1-N2-C4-C5 6°; N6-C7-C8-C9 87°; C7-C8-C9-C10 -79°        0.00
3          O1-N2-C4-C5 180°; N6-C7-C8-C9 114°; C7-C8-C9-C10 -66°     0.12
4          O1-N2-C4-C5 -176°; N6-C7-C8-C9 -122°; C7-C8-C9-C10 -112°  0.17